## Calculated geometry (gas phase, Å, at the energy minimum)

### Clc1ccc(-c2cnn[nH]2)cc1, C8H6ClN3

18
C8H6ClN3
C -1.410 0.960 2.118
C -1.242 -0.538 0.255
H -2.945 -0.426 1.563
N 1.663 -1.775 -2.834
C 0.029 -0.041 -0.042
H 0.216 -2.688 -1.567
H -1.676 -1.304 -0.371
C 0.566 0.964 0.765
H 1.947 1.093 -1.794
N 1.683 0.129 -1.891
C 0.774 -1.801 -1.805
C 0.770 -0.575 -1.181
H 0.267 2.247 2.467
N 2.211 -0.596 -2.889
Cl -2.305 1.583 3.458
H 1.562 1.342 0.573
C -1.962 -0.045 1.334
C -0.149 1.471 1.841

Rotational constants (GHz): 3.651, 0.351, 0.323

### FC(F)(F)c1ccc(-c2cnn[nH]2)cc1, C9H6F3N3

21
C9H6F3N3
H 1.802 -0.397 2.191
H 1.351 -1.737 0.177
C -0.400 -1.148 -1.814
F -0.222 1.487 3.951
N -1.235 -2.136 -3.629
C -0.135 -0.384 -0.599
F 1.840 1.758 3.404
H -1.564 1.142 -1.083
C -0.605 1.536 0.790
N 0.005 -2.518 -3.532
C 0.353 1.107 1.703
C 0.815 -0.810 0.332
H -1.147 2.453 0.967
N 0.512 -1.934 -2.436
H -2.500 -0.873 -2.472
F 0.360 3.196 2.781
C -1.520 -1.295 -2.599
H 1.483 -2.069 -2.214
C 1.063 -0.066 1.477
C 0.586 1.891 2.961
C -0.842 0.796 -0.357

Rotational constants (GHz): 2.232, 0.247, 0.233

### Fc1ccc(-c2cnn[nH]2)cc1, C8H6FN3

18
C8H6FN3
C -1.035 0.587 -2.063
H 2.084 -0.635 -2.592
N -1.149 -0.271 2.223
H 1.994 -0.813 -0.111
C 1.211 -0.320 -2.040
N -0.897 -0.323 3.540
C 1.153 -0.409 -0.656
H 2.016 0.127 2.350
C -0.020 -0.093 1.497
H -2.089 -0.415 1.898
C 0.111 0.174 -2.718
F 0.158 0.257 -4.055
C 0.959 -0.031 2.462
H -1.867 0.977 -2.631
N 0.386 -0.172 3.688
C -1.074 0.503 -0.678
C 0.013 0.001 0.040
H -1.953 0.856 -0.155

Rotational constants (GHz): 3.648, 0.465, 0.418

### Fn1ccnn1, C2H2FN3

8
C2H2FN3
N -0.443 1.436 0.223
H -1.517 -1.550 -0.121
N 0.656 0.735 0.061
C 0.478 -0.586 -0.109
F 1.843 1.360 0.078
N -1.418 0.556 0.161
C -0.891 -0.681 -0.040
H 1.292 -1.269 -0.252

Rotational constants (GHz): 9.955, 3.843, 2.773